## Reaction enthalpies from bond strengths (computed, gas phase, 298.15 K, bond dissociation enthalpies in kcal/mol, from a machine-learned potential, ±0.5 kcal/mol)

C#CC1CCOCC1 + Br → BrC1CCOCC1 + C#C
Broken: C-C in C#CC1CCOCC1 124.2, Br-H in Br 87.2
Formed: C-Br in BrC1CCOCC1 71.7, C-H in C#C 133.2
ΔH = 211.4 - 204.9 = 6.5 kcal/mol

CN(C)C1CCOCC1 + S → CS + CNC1CCOCC1
Broken: C-N in CN(C)C1CCOCC1 77.3, S-H in S 90.9
Formed: C-S in CS 74.4, N-H in CNC1CCOCC1 94.9
ΔH = 168.2 - 169.3 = -1.1 kcal/mol

COC1CCOCC1 + CCl → C + ClCOC1CCOCC1
Broken: H-C in COC1CCOCC1 95.5, C-Cl in CCl 83.6
Formed: H-C in C 104.7, C-Cl in ClCOC1CCOCC1 83.0
ΔH = 179.1 - 187.7 = -8.6 kcal/mol